Reaction enthalpies from bond strengths (calculated, isolated molecules, 298.15 K, bond dissociation enthalpies in kJ/mol, from a machine-learned potential, ±1.9 kJ/mol)

OCC1CCCS1 + methane (C) -> methanol (CO) + CC1CCCS1: ΔH 32 kJ/mol
  broken: O-C in OCC1CCCS1 399, C-H in methane (C) 438
  formed: O-C in methanol (CO) 384, C-H in CC1CCCS1 421